## Computed conformers (gas phase, atoms numbered as in the SMILES, hydrogens last, ±0.004 eV)

### c1ccc(/N=N/[C@@H]2CCCCOC2)cc1

conformer: shape | energy above the lowest (eV)
1: C3-C4-N5-N6 -4°; N5-N6-C7-C8 -126° | 0.000
2: C3-C4-N5-N6 -174°; N5-N6-C7-C8 -100° | 0.032
3: C3-C4-N5-N6 -1°; N5-N6-C7-C8 35° | 0.046
4: C3-C4-N5-N6 -175°; N5-N6-C7-C8 -114° | 0.077
5: C3-C4-N5-N6 -161°; N5-N6-C7-C8 -117° | 0.110

### c1ccc(/N=N/[C@@H]2CCNCOC2)cc1

1: C3-C4-N5-N6 -1°; N5-N6-C7-C8 -129° | 0.000
2: C3-C4-N5-N6 -2°; N5-N6-C7-C8 -106° | 0.031
3: C3-C4-N5-N6 -173°; N5-N6-C7-C8 -100° | 0.033
4: C3-C4-N5-N6 -7°; N5-N6-C7-C8 5° | 0.039
5: C3-C4-N5-N6 0°; N5-N6-C7-C8 -132° | 0.148

### c1ccc(/N=N/[C@@H]2CCc3ccccc3C2)cc1

1: C3-C4-N5-N6 3°; N5-N6-C7-C8 -121° | 0.000
2: C3-C4-N5-N6 -179°; N5-N6-C7-C8 -120° | 0.031
3: C3-C4-N5-N6 164°; N5-N6-C7-C8 121° | 0.047
4: C3-C4-N5-N6 -175°; N5-N6-C7-C8 9° | 0.057

### c1ccc(/N=N/[C@@H]2CSCC[C@@H]3CCC[C@@H]32)nc1

1: C3-C4-N5-N6 -36°; N5-N6-C7-C8 -91° | 0.000
2: C3-C4-N5-N6 -36°; N5-N6-C7-C8 -96° | 0.001
3: C3-C4-N5-N6 23°; N5-N6-C7-C8 -116° | 0.036
4: C3-C4-N5-N6 -146°; N5-N6-C7-C8 -108° | 0.051
5: C3-C4-N5-N6 21°; N5-N6-C7-C8 -135° | 0.087

### c1ccc(/N=N/[C@@H]2CSCC[C@@H]3CCC[C@H]32)nc1

1: C3-C4-N5-N6 29°; N5-N6-C7-C8 -124° | 0.000
2: C3-C4-N5-N6 22°; N5-N6-C7-C8 -125° | 0.022
3: C3-C4-N5-N6 -27°; N5-N6-C7-C8 -125° | 0.023
4: C3-C4-N5-N6 22°; N5-N6-C7-C8 -125° | 0.103
5: C3-C4-N5-N6 25°; N5-N6-C7-C8 -109° | 0.129

### c1ccc(/N=N/C2NCCCN2)cc1

1: C3-C4-N5-N6 6°; N5-N6-C7-N8 132°; N6 on C7 axial | 0.000
2: C3-C4-N5-N6 -164°; N5-N6-C7-N8 138°; N6 on C7 axial | 0.005
3: C3-C4-N5-N6 176°; N5-N6-C7-N8 154°; N6 on C7 equatorial | 0.015
4: C3-C4-N5-N6 -170°; N5-N6-C7-N8 162°; N6 on C7 equatorial | 0.017
5: C3-C4-N5-N6 8°; N5-N6-C7-N8 -158°; N6 on C7 axial | 0.037